Tautomeric equilibria, calculated (gas phase, 298.15 K, ±1.4 to 3 kJ/mol)

tautomer A: tautomer B, ΔH (A to B) (kJ/mol), ΔG (A to B) (kJ/mol)
- N#Cc1ccc(-c2cc(C(F)(F)F)n[nH]2)cc1: N#Cc1ccc(-c2cc(C(F)(F)F)[nH]n2)cc1, -1.6, -1.7
- C=C(O)OCNC(=O)OC[N+](=O)[O-]: CC(=O)OCNC(=O)OC[N+](=O)[O-], -115.4, -118.7
- CC(=O)OCN=C(O)OC[N+](=O)[O-]: CC(=O)OCNC(=O)OC[N+](=O)[O-], -72.6, -77.5
- C=C(O)OCN=C(O)OC[N+](=O)[O-]: CC(=O)OCNC(=O)OC[N+](=O)[O-], -194.5, -199.8
- CC(=O)OCN=C(O)OC=[N+]([O-])O: CC(=O)OCNC(=O)OC[N+](=O)[O-], -148.9, -151.0
- CN(CC1CO1)C(O)=Cc1ccc(N)cc1: CN(CC1CO1)C(=O)Cc1ccc(N)cc1, -85.9, -85.1
- N=C1CC=C(CN)O1: NCc1ccc(N)o1, -10.1, -11.6
- C=C1N=C(N)CO1: Cc1nc(N)co1, -41.6, -44.2
- C=C1NC(N)=CO1: Cc1nc(N)co1, -113.0, -115.2
- CC1=NC(=N)CO1: Cc1nc(N)co1, -7.5, -8.7
- C=C1NC(=N)CO1: Cc1nc(N)co1, -59.9, -60.9
- COC(O)=CC(=O)Nc1cccc(OC)c1: COC(=O)CC(=O)Nc1cccc(OC)c1, -45.5, -48.8
- COC(=O)C=C(O)Nc1cccc(OC)c1: COC(=O)CC(=O)Nc1cccc(OC)c1, -36.9, -40.2
- COC(O)=CC(O)=Nc1cccc(OC)c1: COC(=O)CC(=O)Nc1cccc(OC)c1, -95.8, -99.6
- COC(=O)CC(O)=Nc1cccc(OC)c1: COC(=O)CC(=O)Nc1cccc(OC)c1, -52.4, -53.7
- OC(O)=Cc1cccs1: O=C(O)Cc1cccs1 (2-carboxymethylthiophene), -81.0, -81.7
- C=C(O)c1cccc(C#N)c1CN: CC(=O)c1cccc(C#N)c1CN, -27.3, -31.6